**Conformers, calculated (isolated molecules, atoms numbered as in the SMILES, hydrogens last, machine-learned potential, ±0.004 eV)**

**CS(=O)(=O)CC(=O)/C=C(/O)CCO**

conformer: shape | relative energy (eV)
1: C1-S2-C5-C6 68°; S2-C5-C6-O7 -81°; C5-C6-C8-C9 -177°; C8-C9-O10-H20 -171°; C8-C9-C11-C12 129°; hydrogen bond O10-H···O13 1.82 Å | 0.000
2: C1-S2-C5-C6 -71°; S2-C5-C6-O7 75°; C5-C6-C8-C9 171°; C8-C9-O10-H20 172°; C8-C9-C11-C12 -132°; hydrogen bond O10-H···O13 1.81 Å | 0.001
3: C1-S2-C5-C6 -64°; S2-C5-C6-O7 87°; C5-C6-C8-C9 -174°; C8-C9-O10-H20 -176°; C8-C9-C11-C12 136°; hydrogen bond O10-H···O13 1.81 Å | 0.009
4: C1-S2-C5-C6 -64°; S2-C5-C6-O7 90°; C5-C6-C8-C9 151°; C8-C9-O10-H20 179°; C8-C9-C11-C12 -93°; hydrogen bond O13-H···O4 2.03 Å | 0.056
5: C1-S2-C5-C6 64°; S2-C5-C6-O7 -94°; C5-C6-C8-C9 -170°; C8-C9-O10-H20 2°; C8-C9-C11-C12 -93°; hydrogen bond O13-H···O7 2.02 Å | 0.057

**CS(=O)(=O)CC(=O)/C=C(\O)CCO**

1: C1-S2-C5-C6 63°; S2-C5-C6-O7 -89°; C5-C6-C8-C9 -180°; C8-C9-O10-H20 1°; C8-C9-C11-C12 -124°; hydrogen bond O10-H···O7 1.64 Å | 0.000
2: C1-S2-C5-C6 65°; S2-C5-C6-O7 -88°; C5-C6-C8-C9 -178°; C8-C9-O10-H20 1°; C8-C9-C11-C12 112°; hydrogen bond O10-H···O7 1.66 Å | 0.023
3: C1-S2-C5-C6 66°; S2-C5-C6-O7 -88°; C5-C6-C8-C9 -180°; C8-C9-O10-H20 0°; C8-C9-C11-C12 -111°; hydrogen bond O10-H···O7 1.66 Å | 0.062
4: C1-S2-C5-C6 63°; S2-C5-C6-O7 -94°; C5-C6-C8-C9 -178°; C8-C9-O10-H20 1°; C8-C9-C11-C12 -108°; hydrogen bond O10-H···O7 1.66 Å | 0.064
5: C1-S2-C5-C6 -62°; S2-C5-C6-O7 91°; C5-C6-C8-C9 179°; C8-C9-O10-H20 -1°; C8-C9-C11-C12 -112°; hydrogen bond O10-H···O7 1.66 Å | 0.064